**Bonds broken and formed (computed, isolated molecules, 298.15 K, bond dissociation enthalpies in kcal/mol, machine-learned potential, ±0.6 kcal/mol)**

CCc1cc(Cl)c(C=NO)c(C#N)n1 + methane, C → Cc1cc(Cl)c(C=NO)c(C#N)n1 + ethane, CC
Broken: C-C in CCc1cc(Cl)c(C=NO)c(C#N)n1 101.3, C-H in methane, C 104.7
Formed: C-C in Cc1cc(Cl)c(C=NO)c(C#N)n1 102.1, C-H in ethane, CC 101.0
ΔH = 206.0 - 203.1 = 2.9 kcal/mol